Calculated positions (Å) and forces (eV/Å, ±0.009), distorted molecules. Atoms in the order of the SMILES, hydrogens last

**C=C(CO/C=C\[N+](=O)[O-])Oc1ccccc1**

Energy above the relaxed shape: 0.677 eV

C1: at (1.358, 2.147, -0.941); force (-0.015, -0.025, -0.070)
C2: at (0.562, 1.827, 0.075); force (0.009, 0.050, 0.044)
C3: at (0.837, 2.141, 1.506); force (0.245, 0.092, -0.056)
O4: at (1.059, 0.915, 2.213); force (-2.367, 0.108, 0.581)
C5: at (-0.144, 0.374, 2.662); force (8.497, -7.209, -0.855)
C6: at (-0.132, -0.995, 2.977); force (-1.280, 2.838, -0.204)
N7: at (0.911, -1.968, 2.803); force (0.088, 0.361, -0.137)
O8: at (0.714, -3.064, 3.320); force (-0.072, 0.091, 0.013)
O9: at (1.902, -1.675, 2.147); force (0.013, 0.002, -0.018)
O10: at (-0.615, 1.130, -0.026); force (-0.025, -0.005, -0.030)
C11: at (-0.711, 0.188, -1.041); force (0.007, 0.020, 0.037)
C12: at (0.111, -0.932, -1.013); force (-0.025, -0.006, -0.028)
C13: at (-0.048, -1.900, -1.997); force (-0.015, 0.028, -0.004)
C14: at (-1.015, -1.746, -2.988); force (0.018, 0.023, 0.043)
C15: at (-1.828, -0.620, -2.994); force (0.013, 0.016, 0.029)
C16: at (-1.678, 0.361, -2.016); force (0.001, -0.042, -0.032)
H17: at (1.122, 1.869, -1.958); force (0.010, 0.002, 0.022)
H18: at (2.274, 2.681, -0.747); force (0.011, 0.009, 0.007)
H19: at (1.748, 2.722, 1.608); force (-0.007, 0.069, -0.041)
H20: at (0.000, 2.679, 1.958); force (0.044, 0.058, -0.047)
H21: at (-0.922, 0.914, 2.779); force (-5.182, 3.798, 0.728)
H22: at (-1.027, -1.401, 3.412); force (0.033, -0.248, 0.046)
H23: at (0.853, -1.036, -0.233); force (0.016, -0.001, 0.012)
H24: at (0.580, -2.778, -1.983); force (0.009, -0.016, -0.004)
H25: at (-1.136, -2.504, -3.747); force (-0.002, -0.020, -0.023)
H26: at (-2.581, -0.498, -3.760); force (-0.018, 0.003, -0.018)
H27: at (-2.300, 1.244, -1.998); force (-0.006, 0.009, 0.003)

**C#CC[C@@H](CO)C[C@H]1CO1**

Energy above the relaxed shape: 1.857 eV

C1: at (-1.933, -2.870, -0.742); force (4.845, 1.939, 1.937)
C2: at (-0.844, -2.422, -0.273); force (-3.435, -1.476, -0.635)
C3: at (0.302, -1.802, 0.448); force (-2.291, 3.510, -2.040)
C4: at (-0.106, -0.312, 1.088); force (-1.622, -3.253, -3.775)
C5: at (1.050, 0.195, 1.688); force (4.464, 3.918, 2.370)
O6: at (2.194, 0.324, 0.844); force (0.724, -5.593, 3.894)
C7: at (-0.806, 0.589, 0.074); force (1.810, 2.812, 3.045)
C8: at (-0.142, 0.826, -1.196); force (1.660, 3.154, -0.868)
C9: at (-0.178, 2.224, -1.827); force (0.769, -2.800, -1.897)
O10: at (0.988, 1.798, -1.140); force (-0.509, -0.381, -0.031)
H11: at (-2.708, -3.332, -1.274); force (-0.548, -0.231, -0.284)
H12: at (0.720, -2.308, 1.235); force (0.735, -1.780, 1.668)
H13: at (1.068, -1.542, -0.273); force (0.289, -0.279, -0.038)
H14: at (-0.801, -0.498, 1.832); force (-1.505, -0.506, 1.572)
H15: at (0.916, 1.254, 2.144); force (-0.361, -1.555, -0.490)
H16: at (1.468, -0.403, 2.512); force (-0.648, -0.121, -0.169)
H17: at (2.148, 0.994, 0.293); force (-0.806, 5.127, -4.049)
H18: at (-1.728, 0.264, -0.158); force (-3.302, -1.674, -0.533)
H19: at (-1.030, 1.583, 0.683); force (0.678, -1.535, -1.492)
H20: at (0.131, -0.026, -1.784); force (-0.151, -0.230, -0.472)
H21: at (-0.757, 2.952, -1.318); force (-0.436, 0.687, 0.117)
H22: at (-0.051, 2.258, -2.980); force (-0.361, 0.270, 2.166)